Conformers, computed (gas phase, atoms numbered as in the SMILES, hydrogens last, machine-learned potential, ±0.1 kcal/mol):

C=Cc1cccc(COC)c1C(=O)NC[C@H]1CCOC1:

conformer,shape,energy above the lowest (kcal/mol)
1,C1-C2-C3-C4 31°; C6-C7-C8-O9 -101°; C7-C8-O9-C10 68°; C7-C11-C12-O13 118°; C11-C12-N14-C15 176°; hydrogen bond N14-H···O9 2.10 Å; hydrogen bond N14-H···O19 2.28 Å,0.00
2,C1-C2-C3-C4 -33°; C6-C7-C8-O9 122°; C7-C8-O9-C10 160°; C7-C11-C12-O13 -59°; C11-C12-N14-C15 -175°,0.93
3,C1-C2-C3-C4 -145°; C6-C7-C8-O9 -118°; C7-C8-O9-C10 -169°; C7-C11-C12-O13 66°; C11-C12-N14-C15 -178°,2.07
4,C1-C2-C3-C4 -26°; C6-C7-C8-O9 -101°; C7-C8-O9-C10 70°; C7-C11-C12-O13 127°; C11-C12-N14-C15 178°; hydrogen bond N14-H···O9 1.98 Å,2.12
5,C1-C2-C3-C4 30°; C6-C7-C8-O9 96°; C7-C8-O9-C10 -173°; C7-C11-C12-O13 -132°; C11-C12-N14-C15 177°; hydrogen bond N14-H···O9 2.02 Å,2.28

C=Cc1cccc(Cc2cc(/C=C/SC)c(C)cc2O)c1:

conformer,shape,energy above the lowest (kcal/mol)
1,C1-C2-C3-C4 -8°; C6-C7-C8-C9 -135°; C7-C8-C9-C10 -120°; C10-C11-C12-C13 -27°; C12-C13-S14-C15 146°,0.00
2,C1-C2-C3-C4 174°; C6-C7-C8-C9 46°; C7-C8-C9-C10 -120°; C10-C11-C12-C13 -30°; C12-C13-S14-C15 145°,0.04
3,C1-C2-C3-C4 -173°; C6-C7-C8-C9 -141°; C7-C8-C9-C10 -119°; C10-C11-C12-C13 -25°; C12-C13-S14-C15 -150°,0.58
4,C1-C2-C3-C4 9°; C6-C7-C8-C9 -97°; C7-C8-C9-C10 2°; C10-C11-C12-C13 -25°; C12-C13-S14-C15 -153°,1.04
5,C1-C2-C3-C4 166°; C6-C7-C8-C9 -100°; C7-C8-C9-C10 6°; C10-C11-C12-C13 -22°; C12-C13-S14-C15 -148°,1.08

C=Cc1cccc(Cc2cc(/C=C\SC)c(C)cc2O)c1:

conformer,shape,energy above the lowest (kcal/mol)
1,C1-C2-C3-C4 10°; C6-C7-C8-C9 130°; C7-C8-C9-C10 116°; C10-C11-C12-C13 -35°; C12-C13-S14-C15 -161°,0.00
2,C1-C2-C3-C4 9°; C6-C7-C8-C9 -43°; C7-C8-C9-C10 121°; C10-C11-C12-C13 32°; C12-C13-S14-C15 163°,0.60
3,C1-C2-C3-C4 173°; C6-C7-C8-C9 -60°; C7-C8-C9-C10 101°; C10-C11-C12-C13 -34°; C12-C13-S14-C15 -162°,1.21
4,C1-C2-C3-C4 179°; C6-C7-C8-C9 -84°; C7-C8-C9-C10 92°; C10-C11-C12-C13 33°; C12-C13-S14-C15 162°,1.72
5,C1-C2-C3-C4 -8°; C6-C7-C8-C9 -51°; C7-C8-C9-C10 120°; C10-C11-C12-C13 -48°; C12-C13-S14-C15 -39°,2.05

C=Cc1cccc(N(C)C)c1Oc1nnc2ccc(CO)cc2n1:

conformer,shape,energy above the lowest (kcal/mol)
1,C1-C2-C3-C4 -16°; C6-C7-N8-C9 -16°; C7-C11-O12-C13 -69°; C11-O12-C13-N14 160°; C18-C19-C20-O21 169°,0.00
2,C1-C2-C3-C4 -16°; C6-C7-N8-C9 111°; C7-C11-O12-C13 -59°; C11-O12-C13-N14 -30°; C18-C19-C20-O21 -52°,0.16
3,C1-C2-C3-C4 18°; C6-C7-N8-C9 115°; C7-C11-O12-C13 -75°; C11-O12-C13-N14 168°; C18-C19-C20-O21 41°,0.65
4,C1-C2-C3-C4 20°; C6-C7-N8-C9 115°; C7-C11-O12-C13 -74°; C11-O12-C13-N14 167°; C18-C19-C20-O21 -112°,0.98
5,C1-C2-C3-C4 16°; C6-C7-N8-C9 112°; C7-C11-O12-C13 -62°; C11-O12-C13-N14 -24°; C18-C19-C20-O21 -37°,1.07